Conformers, calculated (gas phase, atoms numbered as in the SMILES, hydrogens last, machine-learned potential, ±0.4 kJ/mol)

COC(=O)[C@@](N)(O)CN

conformer  shape                                                                                                                        relative energy (kJ/mol)
1          C1-O2-C3-O4 1°; O2-C3-C5-N6 -46°; C3-C5-N6-H13 55°; C3-C5-O7-H15 90°; C3-C5-C8-N9 -73°; hydrogen bond O7-H···N9 2.03 Å       0.0
2          C1-O2-C3-O4 -2°; O2-C3-C5-N6 155°; C3-C5-N6-H13 42°; C3-C5-O7-H15 97°; C3-C5-C8-N9 -79°; hydrogen bond O7-H···N9 2.00 Å      4.8
3          C1-O2-C3-O4 -1°; O2-C3-C5-N6 -163°; C3-C5-N6-H13 -34°; C3-C5-O7-H15 153°; C3-C5-C8-N9 -170°; hydrogen bond O7-H···N9 2.07 Å  10.3
4          C1-O2-C3-O4 1°; O2-C3-C5-N6 -63°; C3-C5-N6-H13 -54°; C3-C5-O7-H15 156°; C3-C5-C8-N9 -168°; hydrogen bond O7-H···N9 2.07 Å    12.2
5          C1-O2-C3-O4 1°; O2-C3-C5-N6 71°; C3-C5-N6-H13 -170°; C3-C5-O7-H15 -47°; C3-C5-C8-N9 179°                                     13.2

COC(=O)[C@@](N)(O)COC(F)(F)F

conformer  shape                                                                                                                    relative energy (kJ/mol)
1          C1-O2-C3-O4 -1°; O2-C3-C5-N6 167°; C3-C5-N6-H17 -92°; C3-C5-O7-H19 -138°; C3-C5-C8-O9 61°                                0.0
2          C1-O2-C3-O4 -2°; O2-C3-C5-N6 62°; C3-C5-N6-H17 76°; C3-C5-O7-H19 1°; C3-C5-C8-O9 -48°; hydrogen bond O7-H···O4 2.03 Å    0.3
3          C1-O2-C3-O4 0°; O2-C3-C5-N6 69°; C3-C5-N6-H17 169°; C3-C5-O7-H19 -19°; C3-C5-C8-O9 -52°; hydrogen bond O7-H···O4 2.10 Å  3.2
4          C1-O2-C3-O4 0°; O2-C3-C5-N6 -63°; C3-C5-N6-H17 -178°; C3-C5-O7-H19 -61°; C3-C5-C8-O9 173°                                3.7
5          C1-O2-C3-O4 -1°; O2-C3-C5-N6 162°; C3-C5-N6-H17 36°; C3-C5-O7-H19 80°; C3-C5-C8-O9 -77°; hydrogen bond O7-H···O9 2.16 Å  5.6